Proton affinities (calculated, gas phase, 298.15 K, ±0.02 eV)

**NCNC[N+](=O)[O-]**

ion formed,atom,proton affinity (eV)
[NH3+]CNC[N+](=O)[O-],N,9.433
NC[NH2+]C[N+](=O)[O-],N,8.980

**CC(C)(C)CC(=N)O**

ion formed,atom,proton affinity (eV)
CC(C)(C)CC(=[NH2+])O,N,9.727
CC(C)(C)CC(=N)[OH2+],O,7.836

**C#CC1CC(S)OC1=O**

ion formed,atom,proton affinity (eV)
C#CC1CC(S)OC1=[OH+],O,8.594
C#CC1CC([SH2+])OC1=O,S,7.921
C#CC1CC(S)[OH+]C1=O,O,7.755

**C#Cc1cscc1S**

ion formed,atom,proton affinity (eV)
C#Cc1cscc1[SH2+],S,8.198

**CCOCNC(C)=O**

ion formed,atom,proton affinity (eV)
CCOCNC(C)=[OH+],O,9.359